Isomers of C8H18S, computed (gas phase, 298.15 K, from a machine-learned potential, ±1.7 kJ/mol)

| isomer | enthalpy above the lowest of these (kJ/mol) |
| --- | --- |
| CCCCCCCSC | 24.3 |
| CSCCCCC(C)C | 16.5 |
| CSCC[C@@H](C)C(C)C | 16.4 |
| CSCC(C)(C)C(C)C | 10.5 |
| CS[C@@H](C)CCC(C)C | 9.3 |
| CSC(C)(C)CC(C)C | 7.7 |
| CC(C)CSCC(C)C | 3.3 |
| CC(C)(C)CCCCS | 0.0 |